# Reaction energies (calculated, isolated molecules, 298.15 K, from a machine-learned potential, ±3 kJ/mol)

reaction	type	ΔH (kJ/mol)	Gibbs energy of reaction (kJ/mol)	log10 K
CPCl + Cc1cccs1 (2-methylthiophene) -> ClPCc1cccs1 + C (methane)	reverse of the exchange of groups with methane	-9	0	-0.0
ClPCc1sccc1Cl + Cl (hydrogen chloride) -> ClPCc1cccs1 + ClCl (chlorine)	reverse of the chlorination of the aromatic ring	120	117	-20.5
O=[N+]([O-])c1ccc(CPCl)s1 + O (water) -> ClPCc1cccs1 + O[N+](=O)[O-] (nitric acid)	reverse of the nitration of the aromatic ring with nitric acid	111	103	-18.0
ClPC(Cl)c1cccs1 + Cl (hydrogen chloride) -> ClPCc1cccs1 + ClCl (chlorine)	reverse of the chlorination of a saturated carbon	112	108	-19.0
O=[N+]([O-])c1csc(CPCl)c1 + O (water) -> ClPCc1cccs1 + O[N+](=O)[O-] (nitric acid)	reverse of the nitration of the aromatic ring with nitric acid	120	112	-19.6
ClPCc1ccc(Cl)s1 + Cl (hydrogen chloride) -> ClPCc1cccs1 + ClCl (chlorine)	reverse of the chlorination of the aromatic ring	105	103	-18.0
C#CCN(C)C(=O)C(F)Cl + Cl (hydrogen chloride) -> C#CCN(C)C(=O)CF + ClCl (chlorine)	reverse of the chlorination of a saturated carbon	120	117	-20.5
C#CCNC + O=C(O)CF -> C#CCN(C)C(=O)CF + O (water)	reverse of the hydrolysis of the C(=O)-N bond	-23	-17	3.1
C#CCN(CCl)C(=O)CF + Cl (hydrogen chloride) -> C#CCN(C)C(=O)CF + ClCl (chlorine)	reverse of the chlorination of a saturated carbon	127	123	-21.6
C#CCN(C)C=O + CCF -> C#CCN(C)C(=O)CF + C (methane)	reverse of the exchange of groups with methane	-6	2	-0.4
C=CCN(C)C(=O)CF -> C#CCN(C)C(=O)CF + [H][H] (hydrogen)	reverse of the hydrogenation of the C#C bond to C=C	178	141	-24.7
C#CCN(C)C(C)=O + CF (fluoromethane) -> C#CCN(C)C(=O)CF + C (methane)	reverse of the exchange of groups with methane	-4	1	-0.2